Conformers (computed, gas phase, atoms numbered as in the SMILES, hydrogens last, machine-learned potential, ±0.4 kJ/mol)

**C[C@@H](/C=C/c1nc[nH]n1)c1cnccc1/C(CO)=N\O**

| conformer | shape | ΔE (kJ/mol) |
| --- | --- | --- |
| 1 | C1-C2-C3-C4 -2°; C3-C4-C5-N6 -13°; C1-C2-C10-C11 79°; C14-C15-C16-C17 66°; C15-C16-C17-O18 66°; hydrogen bond O18-H···N6 1.93 Å | 0.0 |
| 2 | C1-C2-C3-C4 1°; C3-C4-C5-N6 164°; C1-C2-C10-C11 79°; C14-C15-C16-C17 66°; C15-C16-C17-O18 67°; hydrogen bond O18-H···N9 1.96 Å | 7.2 |
| 3 | C1-C2-C3-C4 8°; C3-C4-C5-N6 0°; C1-C2-C10-C11 95°; C14-C15-C16-C17 81°; C15-C16-C17-O18 178°; hydrogen bond O18-H···N19 2.04 Å | 9.1 |
| 4 | C1-C2-C3-C4 -133°; C3-C4-C5-N6 -160°; C1-C2-C10-C11 79°; C14-C15-C16-C17 77°; C15-C16-C17-O18 174°; hydrogen bond O18-H···N9 2.05 Å | 14.1 |
| 5 | C1-C2-C3-C4 -117°; C3-C4-C5-N6 0°; C1-C2-C10-C11 -66°; C14-C15-C16-C17 68°; C15-C16-C17-O18 57° | 17.2 |

**C[C@@H](/C=C\c1nccnn1)[C@@H]1CC[C@@H]2CCCC[C@@H]2C1**

| conformer | shape | ΔE (kJ/mol) |
| --- | --- | --- |
| 1 | C1-C2-C3-C4 -95°; C3-C4-C5-N6 12°; C1-C2-C11-C12 177°; C2 on C11 equatorial; C15 on C14 axial; C18 on C19 equatorial; C13 on C14 equatorial; C20 on C19 axial | 0.0 |
| 2 | C1-C2-C3-C4 51°; C3-C4-C5-N6 -162°; C1-C2-C11-C12 177°; C2 on C11 equatorial; C15 on C14 axial; C18 on C19 equatorial; C13 on C14 equatorial; C20 on C19 axial | 15.1 |
| 3 | C1-C2-C3-C4 24°; C3-C4-C5-N6 32°; C1-C2-C11-C12 58°; C2 on C11 equatorial; C15 on C14 axial; C18 on C19 equatorial; C13 on C14 equatorial; C20 on C19 axial | 21.8 |
| 4 | C1-C2-C3-C4 -108°; C3-C4-C5-N6 9°; C1-C2-C11-C12 -180° | 22.8 |
| 5 | C1-C2-C3-C4 -133°; C3-C4-C5-N6 5°; C1-C2-C11-C12 -69° | 24.3 |

**C[C@@H](/C=C\c1nccnn1)[C@@H]1CC[C@H]2CCCC[C@H]2C1**

| conformer | shape | ΔE (kJ/mol) |
| --- | --- | --- |
| 1 | C1-C2-C3-C4 -137°; C3-C4-C5-N6 -169°; C1-C2-C11-C12 -69° | 0.0 |
| 2 | C1-C2-C3-C4 -114°; C3-C4-C5-N6 6°; C1-C2-C11-C12 -180° | 3.8 |
| 3 | C1-C2-C3-C4 -99°; C3-C4-C5-N6 -167°; C1-C2-C11-C12 -171° | 7.9 |
| 4 | C1-C2-C3-C4 -154°; C3-C4-C5-N6 174°; C1-C2-C11-C12 68° | 8.3 |
| 5 | C1-C2-C3-C4 -125°; C3-C4-C5-N6 -6°; C1-C2-C11-C12 -55° | 9.0 |

**C[C@@H](/C=C\c1nnon1)CS(C)(=O)=O**

| conformer | shape | ΔE (kJ/mol) |
| --- | --- | --- |
| 1 | C1-C2-C3-C4 -128°; C3-C4-C5-N6 1°; C1-C2-C10-S11 163°; C2-C10-S11-C12 -69° | 0.0 |
| 2 | C1-C2-C3-C4 -145°; C3-C4-C5-N6 166°; C1-C2-C10-S11 73°; C2-C10-S11-C12 70° | 1.4 |
| 3 | C1-C2-C3-C4 -124°; C3-C4-C5-N6 21°; C1-C2-C10-S11 171°; C2-C10-S11-C12 89° | 4.5 |
| 4 | C1-C2-C3-C4 -146°; C3-C4-C5-N6 -13°; C1-C2-C10-S11 -56°; C2-C10-S11-C12 -165° | 5.1 |
| 5 | C1-C2-C3-C4 -146°; C3-C4-C5-N6 -19°; C1-C2-C10-S11 60°; C2-C10-S11-C12 157° | 5.4 |

**C[C@@](/C=N/O)(CCCO)[C@]1(NN)Nc2ncccc2C[C@@H](F)CO1**

| conformer | shape | ΔE (kJ/mol) |
| --- | --- | --- |
| 1 | C1-C2-C3-N4 133°; C3-N4-O5-H29 179°; C1-C2-C6-C7 -57°; C2-C6-C7-C8 -142°; C6-C7-C8-O9 64°; hydrogen bond O9-H···N4 2.06 Å | 0.0 |
| 2 | C1-C2-C3-N4 140°; C3-N4-O5-H29 179°; C1-C2-C6-C7 -51°; C2-C6-C7-C8 -171°; C6-C7-C8-O9 -180° | 2.6 |
| 3 | C1-C2-C3-N4 -45°; C3-N4-O5-H29 178°; C1-C2-C6-C7 60°; C2-C6-C7-C8 -171°; C6-C7-C8-O9 -176°; hydrogen bond N13-H···N4 2.06 Å | 3.6 |
| 4 | C1-C2-C3-N4 -38°; C3-N4-O5-H29 180°; C1-C2-C6-C7 70°; C2-C6-C7-C8 -66°; C6-C7-C8-O9 -161°; hydrogen bond N13-H···N4 2.10 Å | 10.8 |
| 5 | C1-C2-C3-N4 2°; C3-N4-O5-H29 -180°; C1-C2-C6-C7 -61°; C2-C6-C7-C8 -177°; C6-C7-C8-O9 -63° | 14.6 |

**C[C@@](/C=N\O)(CCCO)[C@@]1(NN)Nc2ncccc2C[C@@H](F)CO1**

| conformer | shape | ΔE (kJ/mol) |
| --- | --- | --- |
| 1 | C1-C2-C3-N4 159°; C3-N4-O5-H29 175°; C1-C2-C6-C7 -70°; C2-C6-C7-C8 179°; C6-C7-C8-O9 -179°; hydrogen bond N13-H···O5 1.92 Å | 0.0 |
| 2 | C1-C2-C3-N4 136°; C3-N4-O5-H29 179°; C1-C2-C6-C7 -54°; C2-C6-C7-C8 -171°; C6-C7-C8-O9 -64°; hydrogen bond N12-H···O5 2.01 Å | 14.5 |
| 3 | C1-C2-C3-N4 63°; C3-N4-O5-H29 -179°; C1-C2-C6-C7 -155°; C2-C6-C7-C8 174°; C6-C7-C8-O9 179° | 16.4 |